## Isomers of C14H18F4N4O2 (computed, isolated molecules, 298.15 K, ±1.4 kJ/mol)

isomer: relative enthalpy (kJ/mol)
C=C[C@@](NC(=O)[C@H]1CCCCCN1)(OC(F)F)n1ncc(F)c1F: 3
C=C[C@@](NC(=O)[C@@H]1CCCCCN1)(OC(F)F)n1ncc(F)c1F: 0